Bonds broken and formed, calculated (gas phase, 298.15 K, bond dissociation enthalpies in kcal/mol, ±0.5 kcal/mol):

N#Cn1ncnn1 + Cl -> N#Cn1nnc(Cl)n1 + [H][H]: ΔH 20.5 kcal/mol
  broken: C-H in N#Cn1ncnn1 122.8, Cl-H in Cl 103.0
  formed: C-Cl in N#Cn1nnc(Cl)n1 101.2, H-H in [H][H] 104.1